Geometry (calculated, gas phase, Å, at the energy minimum):

N#CC[N@@]1C[C@@H]1N, C4H7N3:

14
C4H7N3
N -2.93 -0.38 -0.49
C -1.92 -0.05 -0.94
C -0.60 0.37 -1.45
N 0.46 0.44 -0.46
C 0.10 0.91 0.88
C 0.43 -0.51 0.66
N 1.65 -1.06 1.15
H -0.30 -0.34 -2.23
H -0.71 1.35 -1.92
H -0.94 1.15 1.08
H 0.83 1.57 1.34
H -0.39 -1.20 0.69
H 2.39 -0.38 1.10
H 1.93 -1.86 0.59

Rotational constants (GHz): 5.610, 1.727, 1.619

N#CC[N@@]1C[C@H]1N, C4H7N3:

14
C4H7N3
N 0.42 0.72 3.07
C -0.13 0.81 2.06
C -0.79 0.91 0.75
N -0.91 -0.42 0.16
C -0.81 -0.46 -1.30
C 0.31 -0.95 -0.46
N 1.49 -0.15 -0.43
H -0.20 1.60 0.14
H -1.79 1.31 0.88
H -1.48 -1.15 -1.79
H -0.64 0.48 -1.80
H 0.41 -2.02 -0.31
H 2.01 -0.24 -1.29
H 2.10 -0.43 0.33

Rotational constants (GHz): 5.155, 2.015, 1.643

CC(C)S[C@@H](C#N)N(CC#Cc1nn[nH]n1)[C@H]1CC[C@H]1Cl, C13H17ClN6S:

38
C13H17ClN6S
C 3.94 -0.59 -0.42
C 2.80 0.18 -1.06
C 3.09 0.52 -2.51
S 2.49 1.75 -0.19
C 1.49 1.12 1.18
C 1.38 2.21 2.18
N 1.18 3.04 2.96
N 0.20 0.61 0.77
C -0.67 1.66 0.22
C -1.73 1.11 -0.61
C -2.61 0.67 -1.31
C -3.65 0.08 -2.08
N -4.43 -0.94 -1.62
N -5.27 -1.21 -2.59
N -4.97 -0.38 -3.57
N -3.97 0.45 -3.31
C -0.46 -0.09 1.86
C -1.68 -0.99 1.57
C -1.17 -1.92 2.70
C 0.24 -1.31 2.51
Cl 1.20 -2.27 1.36
H 4.87 -0.03 -0.50
H 4.08 -1.55 -0.94
H 3.75 -0.81 0.63
H 1.87 -0.38 -0.98
H 3.30 -0.40 -3.07
H 3.96 1.16 -2.60
H 2.24 1.02 -2.98
H 2.04 0.30 1.65
H -1.11 2.27 1.02
H -0.05 2.31 -0.40
H -5.47 -0.38 -4.44
H -0.70 0.60 2.68
H -2.66 -0.56 1.67
H -1.58 -1.47 0.60
H -1.57 -1.64 3.67
H -1.25 -2.99 2.56
H 0.86 -1.14 3.38

Rotational constants (GHz): 0.336, 0.149, 0.135

Nc1ccc(C(=O)Cc2cccs2)cc1, C12H11NOS:

26
C12H11NOS
N -0.14 -3.27 2.97
C 0.18 -2.44 1.90
C -0.83 -1.88 1.11
C -0.52 -1.10 0.01
C 0.81 -0.86 -0.33
C 1.20 -0.03 -1.50
O 2.37 0.19 -1.75
C 0.11 0.59 -2.36
C -0.52 1.75 -1.66
C 0.09 2.70 -0.89
C -0.82 3.66 -0.37
C -2.11 3.42 -0.75
S -2.22 2.02 -1.73
C 1.82 -1.42 0.46
C 1.51 -2.20 1.56
H -1.05 -3.13 3.36
H 0.58 -3.36 3.67
H -1.87 -2.06 1.37
H -1.32 -0.67 -0.57
H 0.59 0.91 -3.29
H -0.64 -0.16 -2.61
H 1.15 2.71 -0.71
H -0.53 4.50 0.25
H -3.00 3.98 -0.50
H 2.85 -1.22 0.19
H 2.30 -2.63 2.16

Rotational constants (GHz): 0.951, 0.320, 0.274